Computed positions (Å) and forces (eV/Å, ±0.009), distorted molecules. Atoms in the order of the SMILES, hydrogens last

## CS/C=C\[C@@H](O)c1ccco1

Energy above the relaxed shape: 1.639 eV

21
positions, forces
C -3.114 -0.248 -2.378 3.070 1.328 -1.421
S -1.610 -0.498 -1.262 -1.111 -1.872 -1.715
C -1.474 1.041 -0.626 -0.292 2.153 1.832
C -0.295 1.501 -0.144 -1.271 2.028 -0.350
C 1.003 0.852 -0.347 1.072 1.290 1.478
O 2.050 1.932 -0.320 -2.190 -0.786 0.196
C 1.228 -0.141 0.781 1.180 0.991 -2.815
C 0.503 -0.663 1.775 1.407 -0.675 0.398
C 1.406 -1.666 2.436 -4.457 3.329 -1.725
C 2.430 -1.677 1.693 8.870 -0.777 -3.487
O 2.489 -0.700 0.588 -2.069 -2.230 3.826
H -2.815 0.546 -3.182 -0.665 -1.327 1.564
H -3.867 0.113 -1.732 -1.127 0.054 0.267
H -3.263 -1.180 -2.911 -0.422 -0.089 0.353
H -2.437 1.570 -0.365 1.226 -0.413 -0.465
H -0.260 2.507 0.352 -0.078 -1.196 -0.367
H 1.099 0.402 -1.314 -0.190 -0.688 -0.438
H 2.870 1.469 -0.302 0.971 -0.480 0.040
H -0.505 -0.421 1.968 -0.722 0.192 0.400
H 1.129 -2.203 3.232 -0.531 -2.020 2.710
H 3.479 -2.225 1.799 -2.671 1.187 -0.280

## N#CCOC(=S)CCN

Energy above the relaxed shape: 1.288 eV

17
positions, forces
N -3.661 1.564 1.774 0.000 -0.007 0.027
C -2.875 1.483 0.932 -0.012 0.032 -0.086
C -1.914 1.397 -0.167 0.956 -0.318 0.029
O -0.689 0.928 0.386 1.484 -0.161 -1.170
C 0.536 0.744 -0.635 -4.639 0.068 7.041
S 0.300 1.170 -2.044 -0.004 1.321 -5.529
C 1.504 0.154 0.235 2.139 -0.647 -0.240
C 1.672 -1.299 -0.201 0.278 -0.399 0.140
N 0.441 -2.037 0.059 0.039 0.032 -0.005
H -2.268 0.704 -0.929 -0.186 -0.018 -0.066
H -1.777 2.374 -0.630 -0.134 0.121 -0.022
H 2.404 0.713 -0.015 0.545 -0.278 0.303
H 1.341 0.208 1.312 -0.511 0.302 -0.349
H 2.554 -1.709 0.301 -0.003 -0.029 -0.013
H 1.858 -1.318 -1.274 0.044 -0.047 0.000
H 0.494 -2.968 -0.326 0.037 -0.016 -0.012
H 0.287 -2.136 1.055 -0.033 0.045 -0.048

## CO/C(C[Si](C)(C)C)=N\CSC

Energy above the relaxed shape: 1.241 eV

31
positions, forces
C -0.611 -2.471 1.599 2.276 -4.308 0.930
O -1.163 -1.795 0.569 -0.034 1.475 -0.994
C -0.344 -1.300 -0.390 -1.116 1.663 -3.190
C 1.133 -1.071 -0.200 -0.378 -1.260 2.420
Si 1.469 0.602 0.657 0.405 -0.435 0.506
C 0.653 1.903 -0.364 3.070 2.213 -0.045
C 0.759 0.680 2.414 -2.387 -0.332 -2.286
C 3.357 0.817 0.760 -2.203 -0.912 0.968
N -0.888 -0.856 -1.508 0.598 -1.157 1.781
C -2.361 -1.006 -1.669 1.950 0.517 2.061
S -3.138 0.540 -1.136 -0.386 -0.401 -0.269
C -2.561 1.544 -2.480 0.656 2.493 -0.237
H 0.112 -2.008 2.280 -0.214 0.690 -0.500
H -1.413 -2.850 2.209 -0.344 -0.083 0.174
H -0.031 -3.442 1.183 -1.197 1.881 0.919
H 1.645 -1.065 -1.144 0.035 -0.166 -0.422
H 1.537 -1.898 0.483 -0.205 1.062 -1.101
H 0.992 1.884 -1.419 0.005 -0.080 0.517
H 0.994 2.939 0.058 -0.748 -1.655 -0.713
H -0.377 1.855 -0.397 -2.252 -0.104 0.219
H 1.110 0.004 3.113 1.240 -1.314 1.320
H -0.352 0.400 2.352 1.246 0.811 -0.017
H 0.874 1.672 2.777 -0.101 0.882 0.419
H 3.771 0.800 -0.184 1.005 0.090 -2.101
H 3.768 -0.005 1.319 0.229 -0.282 0.369
H 3.569 1.729 1.241 0.437 1.114 0.618
H -2.488 -1.206 -2.683 -0.698 -0.113 -1.661
H -2.732 -1.815 -1.056 -0.367 -0.077 0.100
H -1.450 1.586 -2.541 -0.810 0.040 0.298
H -2.981 2.603 -2.399 0.736 -1.266 0.507
H -2.906 1.303 -3.461 -0.448 -0.986 -0.590

## OB(O)[C@@H]1N[C@@H]1C(F)(F)F

Energy above the relaxed shape: 1.101 eV

15
positions, forces
O -1.016 1.926 1.076 -2.108 1.916 -4.997
B 0.009 1.137 1.225 1.569 -2.593 1.582
O 0.349 0.773 2.537 -3.988 3.831 -1.700
C 0.770 0.470 0.004 0.735 0.609 -0.163
N 0.231 0.711 -1.379 0.042 -0.857 0.860
C 0.372 -0.683 -0.814 0.664 0.903 -1.801
C -0.887 -1.451 -0.574 1.232 1.645 -3.253
F -0.556 -2.426 0.159 0.369 -3.535 1.896
F -1.794 -0.774 0.011 -2.103 1.585 1.240
F -1.417 -1.887 -1.754 0.323 -0.225 0.526
H -1.178 2.025 -0.028 0.646 -0.438 4.494
H 1.010 0.199 2.665 3.659 -3.134 0.411
H 1.855 0.516 0.061 0.024 0.119 0.117
H 0.984 0.924 -2.037 -0.249 -0.319 0.292
H 1.181 -1.310 -1.255 -0.817 0.492 0.497